## Dissociation curves (computed, gas phase, molecules kept rigid in the shapes that they have in contact, zero with the same shapes far apart, ±0.004 eV)

### fluoride ([F-]) and methylamine (CN), F···H

distance (Å)	interaction energy (eV)
1.19	-0.341
1.39	-0.761
1.59	-0.848
1.79	-0.803
1.99	-0.713
2.29	-0.570
2.59	-0.450
3.09	-0.308
3.59	-0.220
4.59	-0.124
5.59	-0.076
7.59	-0.038

### O=CC1CC1 and pyridine (c1ccncc1), C···N

distance (Å)	interaction energy (eV)
3.06	-0.069
3.26	-0.145
3.46	-0.163
3.66	-0.153
3.86	-0.133
4.16	-0.101
4.46	-0.073
4.96	-0.042
5.46	-0.024
6.46	-0.008
7.46	-0.002
9.46	0.000

### CC(=O)C(F)F and formaldehyde (C=O), C···O

distance (Å)	interaction energy (eV)
2.38	-0.101
2.58	-0.216
2.78	-0.242
2.98	-0.228
3.18	-0.199
3.48	-0.152
3.78	-0.113
4.28	-0.069
4.78	-0.043
5.78	-0.019
6.78	-0.010
8.78	-0.004

### methyl formate (COC=O) and methyl formate (COC=O), O···C

distance (Å)	interaction energy (eV)
2.80	-0.066
3.00	-0.174
3.20	-0.197
3.40	-0.185
3.60	-0.160
3.90	-0.122
4.20	-0.090
4.70	-0.056
5.20	-0.035
6.20	-0.016
7.20	-0.008
9.20	-0.003

### N=C(N)CCCl and dimethyl sulfide (CSC), C···S

distance (Å)	interaction energy (eV)
3.27	-0.161
3.47	-0.242
3.67	-0.261
3.87	-0.250
4.07	-0.224
4.37	-0.179
4.67	-0.138
5.17	-0.087
5.67	-0.054
6.67	-0.023
7.67	-0.011
9.67	-0.004

### phenol (Oc1ccccc1) and uracil (O=c1cc[nH]c(=O)[nH]1), H···O

distance (Å)	interaction energy (eV)
1.42	-0.197
1.62	-0.476
1.82	-0.538
2.02	-0.505
2.22	-0.436
2.52	-0.326
2.82	-0.234
3.32	-0.132
3.82	-0.077
4.82	-0.029
5.82	-0.013
7.82	-0.004